## Calculated conformers (gas phase, atoms numbered as in the SMILES, hydrogens last, ±0.004 eV)

### C[C@@H](F)C(=O)C(F)(F)c1nn[nH]n1

conformer: shape | relative energy (eV)
- 1: C1-C2-C4-O5 53°; C2-C4-C6-F7 -175°; C4-C6-C9-N10 25° | 0.000
- 2: C1-C2-C4-O5 64°; C2-C4-C6-F7 58°; C4-C6-C9-N10 -21° | 0.010
- 3: C1-C2-C4-O5 57°; C2-C4-C6-F7 179°; C4-C6-C9-N10 -23° | 0.011
- 4: C1-C2-C4-O5 44°; C2-C4-C6-F7 -168°; C4-C6-C9-N10 -162° | 0.036
- 5: C1-C2-C4-O5 68°; C2-C4-C6-F7 55°; C4-C6-C9-N10 158° | 0.036

18
C[C@@H](F)C(=O)C(F)(F)c1nn[nH]n1 conformer 1, 0.000 eV
C -1.068 -0.370 2.217
C -0.818 -1.171 0.963
F -1.572 -0.659 -0.083
C 0.655 -1.167 0.586
O 1.505 -1.475 1.374
C 1.033 -0.809 -0.874
F 2.359 -0.972 -1.026
F 0.421 -1.694 -1.694
C 0.657 0.591 -1.235
N 0.530 1.555 -0.300
N 0.220 2.647 -0.951
N 0.177 2.295 -2.221
N 0.439 1.025 -2.464
H -2.121 -0.423 2.479
H -0.783 0.668 2.055
H -0.473 -0.780 3.030
H -1.112 -2.214 1.091
H -0.049 2.952 -2.949

18
C[C@@H](F)C(=O)C(F)(F)c1nn[nH]n1 conformer 2, 0.010 eV
C -0.149 -2.448 1.471
C 0.292 -1.482 0.396
F -0.748 -1.279 -0.499
C 0.728 -0.158 1.001
O 1.679 -0.089 1.728
C -0.120 1.102 0.696
F -1.387 0.867 1.110
F 0.355 2.128 1.424
C -0.097 1.463 -0.754
N 0.884 1.042 -1.577
N 0.612 1.554 -2.750
N -0.498 2.244 -2.580
N -0.992 2.228 -1.356
H 0.665 -2.601 2.176
H -1.012 -2.050 2.001
H -0.416 -3.399 1.017
H 1.141 -1.867 -0.169
H -0.937 2.744 -3.336

18
C[C@@H](F)C(=O)C(F)(F)c1nn[nH]n1 conformer 3, 0.011 eV
C -0.263 2.851 -0.190
C -0.131 1.460 0.380
F -1.323 0.771 0.204
C 1.010 0.697 -0.271
O 2.133 1.117 -0.256
C 0.684 -0.639 -0.987
F 1.817 -1.132 -1.518
F -0.159 -0.373 -2.012
C 0.086 -1.645 -0.058
N 0.288 -1.584 1.274
N -0.345 -2.609 1.781
N -0.887 -3.228 0.751
N -0.656 -2.676 -0.426
H -1.048 3.387 0.337
H -0.514 2.800 -1.248
H 0.678 3.382 -0.072
H 0.076 1.481 1.451
H -1.444 -4.059 0.860

18
C[C@@H](F)C(=O)C(F)(F)c1nn[nH]n1 conformer 4, 0.036 eV
C -2.213 -0.095 -1.191
C -1.174 0.926 -0.802
F -1.187 1.109 0.572
C 0.220 0.510 -1.250
O 0.423 0.052 -2.340
C 1.396 0.758 -0.274
F 2.551 0.584 -0.941
F 1.350 2.050 0.123
C 1.362 -0.156 0.908
N 2.033 0.048 2.060
N 1.766 -0.987 2.811
N 0.963 -1.754 2.096
N 0.674 -1.286 0.897
H -2.190 -0.247 -2.267
H -2.002 -1.041 -0.696
H -3.198 0.256 -0.895
H -1.378 1.898 -1.257
H 0.602 -2.625 2.446

### CC(C)(COCCC(=O)c1ccc[nH]1)[C@@H]1CCC[C@@]1(Cl)CF

- 1: C1-C2-C4-O5 -64°; C2-C4-O5-C6 -176°; C4-O5-C6-C7 170°; O5-C6-C7-C8 -63°; C6-C7-C8-O9 -76° | 0.000
- 2: C1-C2-C4-O5 -162°; C2-C4-O5-C6 -173°; C4-O5-C6-C7 177°; O5-C6-C7-C8 52°; C6-C7-C8-O9 -105° | 0.024
- 3: C1-C2-C4-O5 54°; C2-C4-O5-C6 180°; C4-O5-C6-C7 179°; O5-C6-C7-C8 180°; C6-C7-C8-O9 -7° | 0.037
- 4: C1-C2-C4-O5 178°; C2-C4-O5-C6 179°; C4-O5-C6-C7 -79°; O5-C6-C7-C8 -175°; C6-C7-C8-O9 3° | 0.062
- 5: C1-C2-C4-O5 60°; C2-C4-O5-C6 170°; C4-O5-C6-C7 74°; O5-C6-C7-C8 176°; C6-C7-C8-O9 -85° | 0.097

### CC(=O)[C@@H]1CC[C@@H](C2CCC2)C1=O

- 1: C1-C2-C4-C5 -165°; C6-C7-C8-C9 -64° | 0.000
- 2: C1-C2-C4-C5 -165°; C6-C7-C8-C9 -50° | 0.014
- 3: C1-C2-C4-C5 -167°; C6-C7-C8-C9 -76° | 0.031
- 4: C1-C2-C4-C5 -165°; C6-C7-C8-C9 -180° | 0.037

### CC(=O)[C@@H]1CC[C@H](C2CCC2)C1=O

- 1: C1-C2-C4-C5 -168°; C6-C7-C8-C9 49° | 0.000
- 2: C1-C2-C4-C5 -168°; C6-C7-C8-C9 170° | 0.004
- 3: C1-C2-C4-C5 -168°; C6-C7-C8-C9 -72° | 0.025
- 4: C1-C2-C4-C5 -168°; C6-C7-C8-C9 54° | 0.040

### O=C(Nc1cnn(C(F)F)c1)Nc1cnsn1

- 1: O1-C2-N3-C4 0°; C2-N3-C4-C5 -180°; N6-N7-C8-F9 121°; O1-C2-N12-C13 180°; C2-N12-C13-C14 -180°; hydrogen bond N3-H···N17 1.94 Å | 0.000
- 2: O1-C2-N3-C4 0°; C2-N3-C4-C5 -180°; N6-N7-C8-F9 -122°; O1-C2-N12-C13 0°; C2-N12-C13-C14 1° | 0.135
- 3: O1-C2-N3-C4 172°; C2-N3-C4-C5 -84°; N6-N7-C8-F9 112°; O1-C2-N12-C13 2°; C2-N12-C13-C14 -4° | 0.157
- 4: O1-C2-N3-C4 0°; C2-N3-C4-C5 0°; N6-N7-C8-F9 119°; O1-C2-N12-C13 -1°; C2-N12-C13-C14 1° | 0.190

### CP(C)C(=O)/C=C/[C@@H](O)P(C)C

- 1: C1-P2-C4-O5 -112°; P2-C4-C6-C7 11°; C6-C7-C8-O9 143°; C7-C8-O9-H22 165°; C7-C8-P10-C11 -37° | 0.000
- 2: C1-P2-C4-O5 -124°; P2-C4-C6-C7 -172°; C6-C7-C8-O9 -10°; C7-C8-O9-H22 169°; C7-C8-P10-C11 62° | 0.002
- 3: C1-P2-C4-O5 124°; P2-C4-C6-C7 174°; C6-C7-C8-O9 -11°; C7-C8-O9-H22 171°; C7-C8-P10-C11 60° | 0.008
- 4: C1-P2-C4-O5 -111°; P2-C4-C6-C7 12°; C6-C7-C8-O9 -9°; C7-C8-O9-H22 -173°; C7-C8-P10-C11 -72° | 0.009
- 5: C1-P2-C4-O5 -111°; P2-C4-C6-C7 13°; C6-C7-C8-O9 -5°; C7-C8-O9-H22 59°; C7-C8-P10-C11 -179° | 0.012